Electron affinities of radicals, computed (gas phase, 298.15 K, machine-learned potential, ±0.5 kcal/mol)

radical: anion, electron affinity (kcal/mol)
[CH2]C(=O)C=C(C)C1CC1: [CH2-]C(=O)C=C(C)C1CC1, 44.4